**Conformers (calculated, isolated molecules, atoms numbered as in the SMILES, hydrogens last, from a machine-learned potential, ±0.4 kJ/mol)**

C/N=C(/N)CC(=O)OC:

conformer,shape,ΔE (kJ/mol)
1,N2-C3-N4-H13 -16°; N2-C3-C5-C6 115°; C3-C5-C6-O7 63°; C5-C6-O8-C9 179°; hydrogen bond N4-H···O7 2.25 Å,0.0
2,N2-C3-N4-H13 -150°; N2-C3-C5-C6 119°; C3-C5-C6-O7 59°; C5-C6-O8-C9 180°; hydrogen bond N4-H···O7 2.20 Å,0.0
3,N2-C3-N4-H13 147°; N2-C3-C5-C6 -156°; C3-C5-C6-O7 5°; C5-C6-O8-C9 -179°; hydrogen bond N4-H···O7 2.03 Å,2.5
4,N2-C3-N4-H13 147°; N2-C3-C5-C6 -94°; C3-C5-C6-O7 110°; C5-C6-O8-C9 178°,3.7

COc1ccc(NC(=S)NC2CCC2)cc1:

conformer,shape,ΔE (kJ/mol)
1,C1-O2-C3-C4 179°; C5-C6-N7-C8 -61°; C6-N7-C8-S9 180°; N7-C8-N10-C11 -177°; C8-N10-C11-C12 -171°,0.0
2,C1-O2-C3-C4 -180°; C5-C6-N7-C8 120°; C6-N7-C8-S9 -179°; N7-C8-N10-C11 -176°; C8-N10-C11-C12 -171°,0.1
3,C1-O2-C3-C4 180°; C5-C6-N7-C8 -70°; C6-N7-C8-S9 -176°; N7-C8-N10-C11 179°; C8-N10-C11-C12 173°,0.8
4,C1-O2-C3-C4 0°; C5-C6-N7-C8 65°; C6-N7-C8-S9 178°; N7-C8-N10-C11 179°; C8-N10-C11-C12 80°,6.3